# Calculated geometry of O=Cc1coc(/C=N\O)n1, C5H4N2O3 (isolated molecules, Å, at the energy minimum)

Rotational constants (GHz): 3.353, 0.803, 0.648

14
O=Cc1coc(/C=N\O)n1
H -0.828 -2.596 -1.265
H -1.961 -0.461 2.037
O 2.166 1.035 -1.789
N 2.116 2.023 -0.857
N 0.185 -0.246 -0.448
C 1.263 1.909 0.102
C -1.225 -0.283 1.277
C -1.313 -2.252 -0.339
C -0.823 -0.967 0.177
H 1.254 2.713 0.821
O -2.185 -2.888 0.206
H 1.505 0.344 -1.576
O -0.492 0.855 1.362
C 0.339 0.813 0.290